## Computed reaction enthalpies from bond strengths (isolated molecules, 298.15 K, bond dissociation enthalpies in kcal/mol, ±0.6 kcal/mol)

Cc1cccc(C(=O)CC(C)C)c1 + methane (C) -> CCC(=O)c1cccc(C)c1 + propane (CCC): ΔH 4.2 kcal/mol
  broken: C-C in Cc1cccc(C(=O)CC(C)C)c1 82.8, C-H in methane (C) 104.7
  formed: C-C in CCC(=O)c1cccc(C)c1 84.9, C-H in propane (CCC) 98.4

CC(=O)OCCCCS(C)(=O)=O + chlorine (ClCl) -> CC(=O)OCCCCS(=O)(=O)CCl + hydrogen chloride (Cl): ΔH -23.7 kcal/mol
  broken: C-H in CC(=O)OCCCCS(C)(=O)=O 104.3, Cl-Cl in chlorine (ClCl) 57.8
  formed: C-Cl in CC(=O)OCCCCS(=O)(=O)CCl 82.8, H-Cl in hydrogen chloride (Cl) 103.0